**Electron affinities of radicals, computed (isolated molecules, 298.15 K, ±0.019 eV)**

{"radical": "[O]C(CO)CCCO", "anion": "[O-]C(CO)CCCO", "electron_affinity_ev": 3.188}
{"radical": "[CH2]C(=O)CSCBr", "anion": "[CH2-]C(=O)CSCBr", "electron_affinity_ev": 2.385}
{"radical": "CC(=O)[CH]SCBr", "anion": "CC(=O)[CH-]SCBr", "electron_affinity_ev": 2.299}
{"radical": "[NH]CCN=CCC=O", "anion": "[NH-]CCN=CCC=O", "electron_affinity_ev": 1.287}
{"radical": "NCCN=C[CH]C=O", "anion": "NCCN=C[CH-]C=O", "electron_affinity_ev": 2.548}
{"radical": "N#C[CH]C1CC=CCC1", "anion": "N#C[CH-]C1CC=CCC1", "electron_affinity_ev": 1.504}
{"radical": "CN=C(C[NH])N(C)C", "anion": "CN=C(C[NH-])N(C)C", "electron_affinity_ev": 1.152}
{"radical": "[CH2]C(=O)CC=S", "anion": "[CH2-]C(=O)CC=S", "electron_affinity_ev": 2.355}
{"radical": "CC(=O)[CH]C=S", "anion": "CC(=O)[CH-]C=S", "electron_affinity_ev": 2.941}
{"radical": "[NH]CC1CCNC1", "anion": "[NH-]CC1CCNC1", "electron_affinity_ev": 1.125}
{"radical": "NCC1CC[N]C1", "anion": "NCC1CC[N-]C1", "electron_affinity_ev": 0.889}